## Conformers (computed, isolated molecules, atoms numbered as in the SMILES, hydrogens last, from a machine-learned potential, ±0.1 kcal/mol)

### CN[C@@H]1C[C@@H]2CCCCC[C@H]2O[C@@H](/N=C/[C@H](C)c2noc(O)n2)O1

{"conformer": "1", "shape": "C1-N2-C3-C4 52°; O12-C13-N14-C15 4°; N14-C15-C16-C17 55°; C15-C16-C18-N19 154°; O20-C21-O22-H50 -153°; hydrogen bond O22-H···N2 1.94 Å", "delta_e_kcal_per_mol": 0.00}
{"conformer": "2", "shape": "C1-N2-C3-C4 -180°; O12-C13-N14-C15 -2°; N14-C15-C16-C17 3°; C15-C16-C18-N19 -121°; O20-C21-O22-H50 179°", "delta_e_kcal_per_mol": 1.33}
{"conformer": "3", "shape": "C1-N2-C3-C4 -178°; O12-C13-N14-C15 -16°; N14-C15-C16-C17 108°; C15-C16-C18-N19 109°; O20-C21-O22-H50 -178°", "delta_e_kcal_per_mol": 3.60}
{"conformer": "4", "shape": "C1-N2-C3-C4 -169°; O12-C13-N14-C15 -18°; N14-C15-C16-C17 -110°; C15-C16-C18-N19 118°; O20-C21-O22-H50 180°", "delta_e_kcal_per_mol": 4.10}
{"conformer": "5", "shape": "C1-N2-C3-C4 -169°; O12-C13-N14-C15 3°; N14-C15-C16-C17 1°; C15-C16-C18-N19 16°; O20-C21-O22-H50 1°", "delta_e_kcal_per_mol": 4.56}

### CN[C@@H]1C[C@H]2CCCCNC[C@@H]2NCN1

{"conformer": "1", "shape": "C1-N2-C3-C4 -61°", "delta_e_kcal_per_mol": 0.00}
{"conformer": "2", "shape": "C1-N2-C3-C4 -172°", "delta_e_kcal_per_mol": 1.01}
{"conformer": "3", "shape": "C1-N2-C3-C4 -171°", "delta_e_kcal_per_mol": 3.10}
{"conformer": "4", "shape": "C1-N2-C3-C4 55°", "delta_e_kcal_per_mol": 5.22}
{"conformer": "5", "shape": "C1-N2-C3-C4 -174°", "delta_e_kcal_per_mol": 5.39}

### CN[C@@H]1C[C@H]2CCCCNC[C@H]2NCN1

{"conformer": "1", "shape": "C1-N2-C3-C4 -174°", "delta_e_kcal_per_mol": 0.00}
{"conformer": "2", "shape": "C1-N2-C3-C4 -64°", "delta_e_kcal_per_mol": 0.00}
{"conformer": "3", "shape": "C1-N2-C3-C4 -58°", "delta_e_kcal_per_mol": 0.85}
{"conformer": "4", "shape": "C1-N2-C3-C4 -169°", "delta_e_kcal_per_mol": 1.27}
{"conformer": "5", "shape": "C1-N2-C3-C4 45°", "delta_e_kcal_per_mol": 1.55}